Conformers, computed (isolated molecules, atoms numbered as in the SMILES, hydrogens last, ±0.4 kJ/mol)

**COC[C@@H](c1ccccc1)[C@H]1CO1**

{"conformer": "1", "shape": "C1-O2-C3-C4 175°; O2-C3-C4-C5 172°; C3-C4-C5-C6 55°; C3-C4-C11-C12 -143°", "relative_energy_kj_per_mol": 0.0}
{"conformer": "2", "shape": "C1-O2-C3-C4 179°; O2-C3-C4-C5 173°; C3-C4-C5-C6 -125°; C3-C4-C11-C12 90°", "relative_energy_kj_per_mol": 5.0}
{"conformer": "3", "shape": "C1-O2-C3-C4 177°; O2-C3-C4-C5 -56°; C3-C4-C5-C6 -104°; C3-C4-C11-C12 -27°", "relative_energy_kj_per_mol": 5.8}
{"conformer": "4", "shape": "C1-O2-C3-C4 -179°; O2-C3-C4-C5 -77°; C3-C4-C5-C6 38°; C3-C4-C11-C12 85°", "relative_energy_kj_per_mol": 7.3}
{"conformer": "5", "shape": "C1-O2-C3-C4 -178°; O2-C3-C4-C5 70°; C3-C4-C5-C6 -107°; C3-C4-C11-C12 -21°", "relative_energy_kj_per_mol": 7.5}

**COC[C@@H](c1ccccc1)S(C)(=O)=O**

{"conformer": "1", "shape": "C1-O2-C3-C4 -172°; O2-C3-C4-C5 -69°; C3-C4-C5-C6 26°; C3-C4-S11-C12 -81°", "relative_energy_kj_per_mol": 0.0}
{"conformer": "2", "shape": "C1-O2-C3-C4 -177°; O2-C3-C4-C5 68°; C3-C4-C5-C6 59°; C3-C4-S11-C12 -175°", "relative_energy_kj_per_mol": 2.7}
{"conformer": "3", "shape": "C1-O2-C3-C4 177°; O2-C3-C4-C5 171°; C3-C4-C5-C6 -125°; C3-C4-S11-C12 75°", "relative_energy_kj_per_mol": 2.8}
{"conformer": "4", "shape": "C1-O2-C3-C4 75°; O2-C3-C4-C5 59°; C3-C4-C5-C6 57°; C3-C4-S11-C12 -174°", "relative_energy_kj_per_mol": 7.0}
{"conformer": "5", "shape": "C1-O2-C3-C4 177°; O2-C3-C4-C5 59°; C3-C4-C5-C6 21°; C3-C4-S11-C12 -81°", "relative_energy_kj_per_mol": 8.1}

**COC[C@@H](c1ccccc1)[S@@](C)=O**

{"conformer": "1", "shape": "C1-O2-C3-C4 172°; O2-C3-C4-C5 174°; C3-C4-C5-C6 55°; C3-C4-S11-C12 -172°", "relative_energy_kj_per_mol": 0.0}
{"conformer": "2", "shape": "C1-O2-C3-C4 -174°; O2-C3-C4-C5 68°; C3-C4-C5-C6 58°; C3-C4-S11-C12 -173°", "relative_energy_kj_per_mol": 4.0}
{"conformer": "3", "shape": "C1-O2-C3-C4 -172°; O2-C3-C4-C5 -62°; C3-C4-C5-C6 -157°; C3-C4-S11-C12 -78°", "relative_energy_kj_per_mol": 5.9}
{"conformer": "4", "shape": "C1-O2-C3-C4 -100°; O2-C3-C4-C5 68°; C3-C4-C5-C6 -118°; C3-C4-S11-C12 -177°", "relative_energy_kj_per_mol": 8.0}
{"conformer": "5", "shape": "C1-O2-C3-C4 176°; O2-C3-C4-C5 68°; C3-C4-C5-C6 -170°; C3-C4-S11-C12 -66°", "relative_energy_kj_per_mol": 9.0}

**COC[C@@H](c1ccccc1)[S@](C)=O**

{"conformer": "1", "shape": "C1-O2-C3-C4 -172°; O2-C3-C4-C5 -62°; C3-C4-C5-C6 64°; C3-C4-S11-C12 164°", "relative_energy_kj_per_mol": 0.0}
{"conformer": "2", "shape": "C1-O2-C3-C4 179°; O2-C3-C4-C5 67°; C3-C4-C5-C6 62°; C3-C4-S11-C12 170°", "relative_energy_kj_per_mol": 3.5}
{"conformer": "3", "shape": "C1-O2-C3-C4 -176°; O2-C3-C4-C5 -73°; C3-C4-C5-C6 22°; C3-C4-S11-C12 -90°", "relative_energy_kj_per_mol": 3.6}
{"conformer": "4", "shape": "C1-O2-C3-C4 176°; O2-C3-C4-C5 164°; C3-C4-C5-C6 58°; C3-C4-S11-C12 79°", "relative_energy_kj_per_mol": 4.4}

**COC[C@@H](c1ccccc1)c1ccc(OC)cc1**

{"conformer": "1", "shape": "C1-O2-C3-C4 -179°; O2-C3-C4-C5 63°; C3-C4-C5-C6 -169°; C3-C4-C11-C12 -87°; C13-C14-O15-C16 -1°", "relative_energy_kj_per_mol": 0.0}
{"conformer": "2", "shape": "C1-O2-C3-C4 -179°; O2-C3-C4-C5 66°; C3-C4-C5-C6 3°; C3-C4-C11-C12 104°; C13-C14-O15-C16 1°", "relative_energy_kj_per_mol": 0.5}
{"conformer": "3", "shape": "C1-O2-C3-C4 178°; O2-C3-C4-C5 171°; C3-C4-C5-C6 83°; C3-C4-C11-C12 174°; C13-C14-O15-C16 1°", "relative_energy_kj_per_mol": 0.6}
{"conformer": "4", "shape": "C1-O2-C3-C4 175°; O2-C3-C4-C5 168°; C3-C4-C5-C6 -157°; C3-C4-C11-C12 92°; C13-C14-O15-C16 -180°", "relative_energy_kj_per_mol": 1.5}
{"conformer": "5", "shape": "C1-O2-C3-C4 66°; O2-C3-C4-C5 56°; C3-C4-C5-C6 -171°; C3-C4-C11-C12 -81°; C13-C14-O15-C16 -179°", "relative_energy_kj_per_mol": 2.6}

**COC[C@@H](c1ccccc1)c1ccncc1**

{"conformer": "1", "shape": "C1-O2-C3-C4 179°; O2-C3-C4-C5 169°; C3-C4-C5-C6 74°; C3-C4-C11-C12 -1°", "relative_energy_kj_per_mol": 0.0}
{"conformer": "2", "shape": "C1-O2-C3-C4 175°; O2-C3-C4-C5 167°; C3-C4-C5-C6 27°; C3-C4-C11-C12 88°", "relative_energy_kj_per_mol": 1.1}
{"conformer": "3", "shape": "C1-O2-C3-C4 176°; O2-C3-C4-C5 168°; C3-C4-C5-C6 -160°; C3-C4-C11-C12 88°", "relative_energy_kj_per_mol": 1.1}
{"conformer": "4", "shape": "C1-O2-C3-C4 -177°; O2-C3-C4-C5 63°; C3-C4-C5-C6 -170°; C3-C4-C11-C12 92°", "relative_energy_kj_per_mol": 1.4}
{"conformer": "5", "shape": "C1-O2-C3-C4 -77°; O2-C3-C4-C5 174°; C3-C4-C5-C6 72°; C3-C4-C11-C12 -1°", "relative_energy_kj_per_mol": 3.6}